Conformers (calculated, isolated molecules, atoms numbered as in the SMILES, hydrogens last, ±0.4 kJ/mol):

**N[C@@](O)(S)CCc1ccccc1**

{"conformer": "1", "shape": "H13-N1-C2-O3 62°; N1-C2-O3-H15 64°; N1-C2-S4-H16 -165°; N1-C2-C5-C6 -179°; C2-C5-C6-C7 -178°", "delta_e_kj_per_mol": 0.00}
{"conformer": "2", "shape": "H13-N1-C2-O3 59°; N1-C2-O3-H15 -170°; N1-C2-S4-H16 63°; N1-C2-C5-C6 -172°; C2-C5-C6-C7 -62°", "delta_e_kj_per_mol": 0.21}
{"conformer": "3", "shape": "H13-N1-C2-O3 -175°; N1-C2-O3-H15 48°; N1-C2-S4-H16 -38°; N1-C2-C5-C6 74°; C2-C5-C6-C7 -64°", "delta_e_kj_per_mol": 1.74}
{"conformer": "4", "shape": "H13-N1-C2-O3 -175°; N1-C2-O3-H15 42°; N1-C2-S4-H16 -46°; N1-C2-C5-C6 -68°; C2-C5-C6-C7 63°", "delta_e_kj_per_mol": 2.07}
{"conformer": "5", "shape": "H13-N1-C2-O3 61°; N1-C2-O3-H15 53°; N1-C2-S4-H16 172°; N1-C2-C5-C6 71°; C2-C5-C6-C7 -65°", "delta_e_kj_per_mol": 2.15}

**C#C[C@@H]1CCC[C@@H](C(C)(C)C)C1**

{"conformer": "1", "shape": "C6-C7-C8-C9 -175°; C2 on C3 axial; C8 on C7 equatorial", "delta_e_kj_per_mol": 0.00}
{"conformer": "2", "shape": "C6-C7-C8-C9 -167°", "delta_e_kj_per_mol": 20.72}
{"conformer": "3", "shape": "C6-C7-C8-C9 53°", "delta_e_kj_per_mol": 21.32}
{"conformer": "4", "shape": "C6-C7-C8-C9 -167°", "delta_e_kj_per_mol": 22.09}
{"conformer": "5", "shape": "C6-C7-C8-C9 175°", "delta_e_kj_per_mol": 24.63}

**N#CCCc1cccc(CN)c1**

{"conformer": "1", "shape": "C2-C3-C4-C5 61°; C3-C4-C5-C6 91°; C8-C9-C10-N11 -98°; C9-C10-N11-H22 -58°", "delta_e_kj_per_mol": 0.00}
{"conformer": "2", "shape": "C2-C3-C4-C5 64°; C3-C4-C5-C6 87°; C8-C9-C10-N11 -45°; C9-C10-N11-H22 -66°", "delta_e_kj_per_mol": 1.47}
{"conformer": "3", "shape": "C2-C3-C4-C5 -64°; C3-C4-C5-C6 94°; C8-C9-C10-N11 -138°; C9-C10-N11-H22 66°", "delta_e_kj_per_mol": 1.85}
{"conformer": "4", "shape": "C2-C3-C4-C5 -179°; C3-C4-C5-C6 -93°; C8-C9-C10-N11 139°; C9-C10-N11-H22 175°", "delta_e_kj_per_mol": 1.89}
{"conformer": "5", "shape": "C2-C3-C4-C5 -180°; C3-C4-C5-C6 89°; C8-C9-C10-N11 90°; C9-C10-N11-H22 -58°", "delta_e_kj_per_mol": 3.31}

**C#C[C@@H]1C[C@@H](Cc2ccccc2)CC[C@@H]1C#N**

{"conformer": "1", "shape": "C4-C5-C6-C7 -175°; C5-C6-C7-C8 72°; C2 on C3 axial; C6 on C5 equatorial; C16 on C15 equatorial", "delta_e_kj_per_mol": 0.00}
{"conformer": "2", "shape": "C4-C5-C6-C7 -60°; C5-C6-C7-C8 112°; C2 on C3 axial; C6 on C5 equatorial; C16 on C15 equatorial", "delta_e_kj_per_mol": 0.24}
{"conformer": "3", "shape": "C4-C5-C6-C7 61°; C5-C6-C7-C8 89°; C2 on C3 axial; C6 on C5 equatorial; C16 on C15 equatorial", "delta_e_kj_per_mol": 2.12}
{"conformer": "4", "shape": "C4-C5-C6-C7 -60°; C5-C6-C7-C8 105°; C2 on C3 equatorial; C6 on C5 axial; C16 on C15 axial", "delta_e_kj_per_mol": 5.00}
{"conformer": "5", "shape": "C4-C5-C6-C7 -172°; C5-C6-C7-C8 -106°; C2 on C3 equatorial; C6 on C5 axial; C16 on C15 axial", "delta_e_kj_per_mol": 5.33}

**C#C[C@@H]1C[C@@H](Cc2ccccc2)CC[C@H]1C#N**

{"conformer": "1", "shape": "C4-C5-C6-C7 -174°; C5-C6-C7-C8 72°; C2 on C3 axial; C6 on C5 equatorial; C16 on C15 axial", "delta_e_kj_per_mol": 0.00}
{"conformer": "2", "shape": "C4-C5-C6-C7 -60°; C5-C6-C7-C8 106°; C2 on C3 axial; C6 on C5 equatorial; C16 on C15 axial", "delta_e_kj_per_mol": 0.13}
{"conformer": "3", "shape": "C4-C5-C6-C7 61°; C5-C6-C7-C8 89°; C2 on C3 axial; C6 on C5 equatorial; C16 on C15 axial", "delta_e_kj_per_mol": 4.21}
{"conformer": "4", "shape": "C4-C5-C6-C7 -174°; C5-C6-C7-C8 72°; C2 on C3 equatorial; C6 on C5 axial; C16 on C15 equatorial", "delta_e_kj_per_mol": 9.54}

**C#C[C@@H]1C[C@H](Cc2ccccc2)CC[C@H]1C#N**

{"conformer": "1", "shape": "C4-C5-C6-C7 63°; C5-C6-C7-C8 75°; C2 on C3 equatorial; C6 on C5 equatorial; C16 on C15 equatorial", "delta_e_kj_per_mol": 0.00}
{"conformer": "2", "shape": "C4-C5-C6-C7 176°; C5-C6-C7-C8 -72°; C2 on C3 equatorial; C6 on C5 equatorial; C16 on C15 equatorial", "delta_e_kj_per_mol": 0.02}
{"conformer": "3", "shape": "C4-C5-C6-C7 -62°; C5-C6-C7-C8 89°; C2 on C3 equatorial; C6 on C5 equatorial; C16 on C15 equatorial", "delta_e_kj_per_mol": 2.25}